Calculated acidities (gas phase, 298.15 K, from a machine-learned potential, ±2 kJ/mol)

**CC(C)CN=CS(C)=O**

ion formed	atom	deprotonation enthalpy (kJ/mol)
[CH2-]S(=O)C=NCC(C)C	C	1536

**CSCC(=O)ON=Cc1ccncc1**

ion formed	atom	deprotonation enthalpy (kJ/mol)
CS[CH-]C(=O)ON=Cc1ccncc1	C	1458

**COc1cc(N)n[nH]1**

ion formed	atom	deprotonation enthalpy (kJ/mol)
COc1cc(N)n[n-]1	N	1474
COc1cc([NH-])n[nH]1	N	1563

**SN1CCC(Cl)CC1**

ion formed	atom	deprotonation enthalpy (kJ/mol)
[S-]N1CCC(Cl)CC1	S	1455

**CSC(C)c1cn[nH]n1**

ion formed	atom	deprotonation enthalpy (kJ/mol)
CSC(C)c1cn[n-]n1	N	1426

**NC(=O)c1cnc(Cl)o1**

ion formed	atom	deprotonation enthalpy (kJ/mol)
[NH-]C(=O)c1cnc(Cl)o1	N	1453